Acidities of NCC(=O)C=CC(O)Cc1ccccc1 (calculated, gas phase, 298.15 K, ±0.6 kcal/mol)

ion formed: atom | deprotonation enthalpy (kcal/mol)
- N[CH-]C(=O)C=CC(O)Cc1ccccc1: C | 343.8
- NCC(=O)C=CC([O-])Cc1ccccc1: O | 357.0
- [NH-]CC(=O)C=CC(O)Cc1ccccc1: N | 376.3